Enthalpies of isomers (computed, gas phase, 298.15 K):

C15H24N4OSi (±0.04 eV)

| isomer | enthalpy above the lowest of these (eV) |
| --- | --- |
| CCC[Si](C)(C)[C@@H](Nc1ccon1)c1ccnc(CC)n1 | 0.126 |
| CN(C)c1cc(NN)c2c([Si](C)(C)C)nc(CO)cc2c1 | 0.000 |

C5H12O (±0.013 eV)

| isomer | enthalpy above the lowest of these (eV) |
| --- | --- |
| CCC[C@@H](C)O | 0.158 |
| CCC(C)(C)O | 0.000 |

C3H6FNO2 (±0.007 eV)

| isomer | enthalpy above the lowest of these (eV) |
| --- | --- |
| OC/C(CF)=N\O | 0.003 |
| OC/C(CF)=N/O | 0.000 |

C8H10N2O2 (±0.02 eV)

| isomer | enthalpy above the lowest of these (eV) |
| --- | --- |
| c1onc2c1CN[C@@H]1OCC[C@H]21 | 0.929 |
| C=C[C@@]1(O)CNCc2ncoc21 | 0.420 |
| Cc1ccc(NO)cc1C(N)=O | 0.000 |

C10H8N2O5 (±0.03 eV)

| isomer | enthalpy above the lowest of these (eV) |
| --- | --- |
| O=C(O)/C=N\C(=O)Cc1ccc([N+](=O)[O-])cc1 | 0.310 |
| O=C(O)CC(=O)/N=C/c1ccc([N+](=O)[O-])cc1 | 0.000 |

C8H12N4OS (±0.03 eV)

| isomer | enthalpy above the lowest of these (eV) |
| --- | --- |
| N[C@@H]1C[C@H](NO)Cc2ccnnc2S1 | 3.005 |
| NNCC(=O)NCSc1ccccn1 | 1.087 |
| Cc1nnc(NC(=O)C2(N)CCC2)s1 | 0.983 |
| O=C(Nc1nnc[nH]1)[C@@H]1CCCCS1 | 0.080 |
| O=C(N[C@@H]1CCCSC1)c1nnc[nH]1 | 0.000 |